# Computed proton affinities (isolated molecules, 298.15 K, ±1.9 kJ/mol)

## C=COC(C=C)CC

ion formed: atom | proton affinity (kJ/mol)
C=C[OH+]C(C=C)CC: O | 805

## C=COC(C=C)CCl

C=C[OH+]C(C=C)CCl: O | 802

## C=COC(C=C)CF

C=C[OH+]C(C=C)CF: O | 795